Computed enthalpies of isomers (isolated molecules, 298.15 K):

C13H16FN3O (±0.3 kcal/mol):

isomer: relative enthalpy (kcal/mol)
- C[C@H]1[C@H]2C[C@@H](C(=O)Nc3ccnnc3)C[C@H](F)[C@@H]12: 0.0
- C[C@H]1[C@H]2C[C@H](C(=O)Nc3ccnnc3)C[C@H](F)[C@@H]12: 2.1
- C[C@H]1[C@H]2C[C@H](C(=O)Nc3ccnnc3)C[C@H](F)[C@H]12: 27.7

C6H7NS (±0.18 kcal/mol):

- C=C(C#N)/C=C/SC: 0.0
- C=C(C#N)/C=C\SC: 2.8

C16H28F3NO2 (±0.3 kcal/mol):

- CC(C)(C)[C@H]1CCC[C@@](C(=O)O)(C(C)(C)C)N[C@@H]1C(F)(F)F: 0.0
- CC(C)(C)[C@H]1CCC[C@](C(=O)O)(C(C)(C)C)N[C@@H]1C(F)(F)F: 1.0
- CC(C)(C)[C@H]1CCC[C@@](C(=O)O)(C(C)(C)C)N[C@H]1C(F)(F)F: 1.1
- CC(C)(C)[C@H]1CCC[C@](C(=O)O)(C(C)(C)C)N[C@H]1C(F)(F)F: 2.8

C6H11NOS (±0.19 kcal/mol):

- C=CO[C@H](N)/C=C/SC: 0.0
- C=CO[C@H](N)/C=C\SC: 0.2

C10H18S2 (±0.5 kcal/mol):

- CC[C@H]1CC[C@@H]2CSCS[C@H]2C1: 0.0
- C1CS[C@H]2CCCSCC[C@H]2C1: 9.6
- C1CC[C@H]2CCSC[C@H]2CSC1: 10.8
- C1CSC[C@H]2CCSCC[C@H]2C1: 12.9
- C1CC[C@H]2CCSCS[C@@H]2CC1: 13.3
- CC(C)(C)[C@H]1CCCS[C@@H]2S[C@@H]21: 18.3
- C=C[C@H](S/C=C\SC)C(C)(C)C: 36.0
- C1CC(CSSCC2CCC2)C1: 42.7

C9H18S (±0.5 kcal/mol):

- CC(C)(C)[C@H]1CCCCS1: 0.0
- C=C(C)CSCC(C)(C)C: 14.7
- CC(C)CSCC1CCC1: 25.2

C9H16S2 (±0.2 kcal/mol):

- CS[C@H]1CCS[C@H]2CCC[C@H]12: 0.0
- CS[C@H]1CCS[C@H]2CCC[C@@H]12: 0.6
- CS[C@H]1CCS[C@@H]2CCC[C@@H]21: 0.8
- CS[C@H]1CCS[C@@H]2CCC[C@H]21: 1.1

C11H11ClO3 (±0.2 kcal/mol):

- CC(=O)O/C=C\OCc1ccc(Cl)cc1: 0.0
- CC(=O)O/C=C/OCc1ccc(Cl)cc1: 0.1